Conformers of C#Cc1cccc(/C=C\C(C)(C)C)c1 (calculated, gas phase, atoms numbered as in the SMILES, hydrogens last, ±0.004 eV)

{"conformer": "1", "shape": "C6-C7-C8-C9 116°; C8-C9-C10-C11 -22°", "delta_e_ev": 0.000}
{"conformer": "2", "shape": "C6-C7-C8-C9 -72°; C8-C9-C10-C11 -142°", "delta_e_ev": 0.004}
{"conformer": "3", "shape": "C6-C7-C8-C9 -79°; C8-C9-C10-C11 100°", "delta_e_ev": 0.005}
{"conformer": "4", "shape": "C6-C7-C8-C9 93°; C8-C9-C10-C11 -1°", "delta_e_ev": 0.007}
{"conformer": "5", "shape": "C6-C7-C8-C9 89°; C8-C9-C10-C11 6°", "delta_e_ev": 0.007}